Calculated conformers of CCC/N=C\CS (gas phase, atoms numbered as in the SMILES, hydrogens last, from a machine-learned potential, ±0.1 kcal/mol):

| conformer | shape | ΔE (kcal/mol) |
| --- | --- | --- |
| 1 | C1-C2-C3-N4 175°; C2-C3-N4-C5 96°; N4-C5-C6-S7 105°; C5-C6-S7-H18 -56° | 0.00 |
| 2 | C1-C2-C3-N4 -65°; C2-C3-N4-C5 -174°; N4-C5-C6-S7 108°; C5-C6-S7-H18 -57° | 0.14 |
| 3 | C1-C2-C3-N4 174°; C2-C3-N4-C5 88°; N4-C5-C6-S7 -121°; C5-C6-S7-H18 58° | 0.19 |
| 4 | C1-C2-C3-N4 -59°; C2-C3-N4-C5 -96°; N4-C5-C6-S7 -106°; C5-C6-S7-H18 56° | 0.40 |
| 5 | C1-C2-C3-N4 -59°; C2-C3-N4-C5 -88°; N4-C5-C6-S7 120°; C5-C6-S7-H18 -59° | 0.56 |

18
CCC/N=C\CS conformer 1, 0.00 kcal/mol
C 1.441 -2.152 -0.606
C 1.354 -0.753 -0.014
C 0.040 -0.527 0.721
N 0.040 0.774 1.374
C -0.489 1.771 0.789
C -1.172 1.808 -0.548
S -2.977 1.914 -0.347
H 2.378 -2.296 -1.141
H 1.382 -2.910 0.175
H 0.625 -2.333 -1.306
H 1.451 -0.003 -0.802
H 2.174 -0.581 0.684
H -0.798 -0.664 0.029
H -0.064 -1.278 1.505
H -0.474 2.718 1.325
H -0.900 2.725 -1.069
H -0.913 0.967 -1.182
H -3.098 0.820 0.413

18
CCC/N=C\CS conformer 2, 0.14 kcal/mol
C -2.094 -1.672 0.491
C -1.792 -0.497 -0.425
C -0.310 -0.169 -0.467
N 0.138 0.286 0.849
C 1.326 0.713 0.986
C 2.385 0.825 -0.071
S 2.668 2.568 -0.511
H -1.610 -2.580 0.128
H -1.727 -1.472 1.496
H -3.164 -1.864 0.550
H -2.330 0.390 -0.084
H -2.135 -0.711 -1.439
H -0.119 0.601 -1.222
H 0.251 -1.061 -0.763
H 1.611 1.075 1.972
H 2.157 0.246 -0.959
H 3.342 0.488 0.326
H 1.403 2.836 -0.857

18
CCC/N=C\CS conformer 3, 0.19 kcal/mol
C -2.242 0.872 0.869
C -1.114 0.674 -0.132
C -0.781 -0.798 -0.335
N 0.205 -0.957 -1.396
C 1.445 -0.909 -1.122
C 2.108 -0.690 0.209
S 3.170 0.785 0.157
H -3.149 0.369 0.536
H -1.976 0.465 1.845
H -2.473 1.928 0.999
H -0.217 1.198 0.207
H -1.381 1.104 -1.098
H -1.680 -1.326 -0.651
H -0.465 -1.242 0.614
H 2.137 -1.001 -1.957
H 2.798 -1.508 0.417
H 1.407 -0.613 1.033
H 2.208 1.646 -0.195

18
CCC/N=C\CS conformer 4, 0.40 kcal/mol
C -0.490 2.510 -0.485
C 0.550 1.489 -0.045
C 0.458 0.177 -0.817
N -0.853 -0.434 -0.643
C -1.017 -1.328 0.246
C 0.000 -1.901 1.191
S 0.482 -3.578 0.674
H -0.376 2.743 -1.544
H -1.497 2.127 -0.337
H -0.387 3.437 0.077
H 0.436 1.278 1.021
H 1.554 1.896 -0.182
H 1.279 -0.485 -0.523
H 0.571 0.381 -1.882
H -2.012 -1.762 0.327
H -0.454 -2.038 2.171
H 0.878 -1.275 1.308
H 0.875 -3.237 -0.558